**Electron affinities of radicals, computed (gas phase, 298.15 K, machine-learned potential, ±0.6 kcal/mol)**

radical: anion, electron affinity (kcal/mol)
CN(C)C1CC[C](C=O)CC1: CN(C)C1CC[C-](C=O)CC1, 38.2
[CH2]C(=O)Nc1ccc(C)cn1: [CH2-]C(=O)Nc1ccc(C)cn1, 45.6
COC(=O)CC(=O)OC(=O)Cc1ccc([NH])cc1: COC(=O)CC(=O)OC(=O)Cc1ccc([NH-])cc1, 50.4
COC(=O)CC(=O)OC(=O)[CH]c1ccc(N)cc1: COC(=O)CC(=O)OC(=O)[CH-]c1ccc(N)cc1, 54.5
CC(=O)[N]c1ccc(C)cn1: CC(=O)[N-]c1ccc(C)cn1, 62.6
COC(=O)[CH]C(=O)OC(=O)Cc1ccc(N)cc1: COC(=O)[CH-]C(=O)OC(=O)Cc1ccc(N)cc1, 74.2